Electron affinities of radicals, computed (gas phase, 298.15 K, machine-learned potential, ±0.018 eV):

| radical | anion | electron affinity (eV) |
| --- | --- | --- |
| [CH2]S(=O)(=O)C=N | [CH2-]S(=O)(=O)C=N | 2.783 |